**Bond dissociation enthalpy by substituent (computed, isolated molecules, 298.15 K, ±0.02 eV)**

substituent: molecule | product | bond dissociation enthalpy (eV)
formyl: NC(CO)C(=O)NCC=O | NC(CO)C(=O)N[CH]C=O + [H] | 3.508
acetyl: CC(=O)CNC(=O)C(N)CO | CC(=O)[CH]NC(=O)C(N)CO + [H] | 3.642
4-nitrophenyl: NC(CO)C(=O)NCc1ccc([N+](=O)[O-])cc1 | NC(CO)C(=O)N[CH]c1ccc([N+](=O)[O-])cc1 + [H] | 3.713
mercapto: NC(CO)C(=O)NCS | NC(CO)C(=O)N[CH]S + [H] | 3.972
methyl: CCNC(=O)C(N)CO | C[CH]NC(=O)C(N)CO + [H] | 4.010
chloro: NC(CO)C(=O)NCCl | NC(CO)C(=O)N[CH]Cl + [H] | 4.081
methylsulfonyl: CS(=O)(=O)CNC(=O)C(N)CO | CS(=O)(=O)[CH]NC(=O)C(N)CO + [H] | 4.094
aminomethyl: NCCNC(=O)C(N)CO | NC[CH]NC(=O)C(N)CO + [H] | 4.198

methylthio: CSC(C)CO | [CH2]C(C)SC + [OH] | 4.111
4-pyridyl: CC(CO)c1ccncc1 | [CH2]C(C)c1ccncc1 + [OH] | 4.124
4-methoxyphenyl: COc1ccc(C(C)CO)cc1 | [CH2]C(C)c1ccc(OC)cc1 + [OH] | 4.149
trifluoromethoxy: CC(CO)OC(F)(F)F | [CH2]C(C)OC(F)(F)F + [OH] | 4.153
acetoxy: CC(=O)OC(C)CO | [CH2]C(C)OC(C)=O + [OH] | 4.156
phenoxy: CC(CO)Oc1ccccc1 | [CH2]C(C)Oc1ccccc1 + [OH] | 4.166
ethynyl: C#CC(C)CO | C#CC([CH2])C + [OH] | 4.187
carboxy: CC(CO)C(=O)O | [CH2]C(C)C(=O)O + [OH] | 4.191

acetyl: CC(=O)CCCCc1ccccc1 | [CH2]C(C)=O + [CH2]CCc1ccccc1 | 3.665
carbamoyl: NC(=O)CCCCc1ccccc1 | [CH2]C(N)=O + [CH2]CCc1ccccc1 | 3.757
ethyl: CCCCCCc1ccccc1 | [CH2]CC + [CH2]CCc1ccccc1 | 3.857
tert-butyl: CC(C)(C)CCCCc1ccccc1 | [CH2]C(C)(C)C + [CH2]CCc1ccccc1 | 3.859
benzyl: c1ccc(CCCCCc2ccccc2)cc1 | [CH2]Cc1ccccc1 + [CH2]CCc1ccccc1 | 3.900
nitro: O=[N+]([O-])CCCCc1ccccc1 | [CH2][N+](=O)[O-] + [CH2]CCc1ccccc1 | 3.962
fluoro: FCCCCc1ccccc1 | [CH2]F + [CH2]CCc1ccccc1 | 4.000
trifluoromethyl: FC(F)(F)CCCCc1ccccc1 | [CH2]C(F)(F)F + [CH2]CCc1ccccc1 | 4.043